## Conformers, computed (isolated molecules, atoms numbered as in the SMILES, hydrogens last, ±0.004 eV)

### CC(=O)[C@]1(S)C[C@]2(/C=N\O)NC[C@@H]3C[C@H](Cl)CC[C@]32O[C@H]1Br

conformer: shape | ΔE (eV)
1: C1-C2-C4-S5 -71°; C2-C4-S5-H26 -77°; C6-C7-C8-N9 -66°; C8-N9-O10-H30 -179° | 0.000
2: C1-C2-C4-S5 -87°; C2-C4-S5-H26 62°; C6-C7-C8-N9 -147°; C8-N9-O10-H30 178° | 0.015
3: C1-C2-C4-S5 45°; C2-C4-S5-H26 73°; C6-C7-C8-N9 -138°; C8-N9-O10-H30 179°; hydrogen bond N11-H···O10 2.23 Å | 0.053
4: C1-C2-C4-S5 -95°; C2-C4-S5-H26 160°; C6-C7-C8-N9 -149°; C8-N9-O10-H30 178° | 0.059
5: C1-C2-C4-S5 -37°; C2-C4-S5-H26 72°; C6-C7-C8-N9 -142°; C8-N9-O10-H30 13°; hydrogen bond O10-H···N11 1.73 Å | 0.080

### CC(=O)[C@]1(S)CCN[C@H](C(N)=O)[C@H]1OC(=O)c1cnc(N)c(N)c1

1: C1-C2-C4-S5 69°; C2-C4-S5-H28 62°; N8-C9-C10-N11 147°; C9-C10-N11-H35 10°; C9-C13-O14-C15 -110°; C2 on C4 equatorial; S5 on C4 axial; C10 on C9 equatorial; O14 on C13 equatorial | 0.000
2: C1-C2-C4-S5 -60°; C2-C4-S5-H28 74°; N8-C9-C10-N11 28°; C9-C10-N11-H35 -8°; C9-C13-O14-C15 -135°; C2 on C4 axial; S5 on C4 equatorial; C10 on C9 axial; O14 on C13 axial | 0.041
3: C1-C2-C4-S5 91°; C2-C4-S5-H28 54°; N8-C9-C10-N11 153°; C9-C10-N11-H35 10°; C9-C13-O14-C15 -82°; C2 on C4 axial; S5 on C4 equatorial; C10 on C9 axial; O14 on C13 axial | 0.043
4: C1-C2-C4-S5 -39°; C2-C4-S5-H28 75°; N8-C9-C10-N11 40°; C9-C10-N11-H35 -175°; C9-C13-O14-C15 -128°; C2 on C4 equatorial; S5 on C4 axial; C10 on C9 equatorial; O14 on C13 equatorial | 0.048
5: C1-C2-C4-S5 162°; C2-C4-S5-H28 -168°; N8-C9-C10-N11 146°; C9-C10-N11-H35 15°; C9-C13-O14-C15 -141°; C2 on C4 equatorial; S5 on C4 axial; C10 on C9 equatorial; O14 on C13 equatorial | 0.072

### CC(=O)[C@]1(S)CCN[C@H](C(N)=O)[C@@H]1OC(=O)c1cnc(N)c(N)c1

1: C1-C2-C4-S5 -50°; C2-C4-S5-H28 71°; N8-C9-C10-N11 21°; C9-C10-N11-H35 176°; C9-C13-O14-C15 138°; C2 on C4 equatorial; S5 on C4 axial; C10 on C9 equatorial; O14 on C13 axial | 0.000
2: C1-C2-C4-S5 -50°; C2-C4-S5-H28 -63°; N8-C9-C10-N11 21°; C9-C10-N11-H35 2°; C9-C13-O14-C15 135°; C2 on C4 equatorial; S5 on C4 axial; C10 on C9 equatorial; O14 on C13 axial | 0.031
3: C1-C2-C4-S5 89°; C2-C4-S5-H28 -139°; N8-C9-C10-N11 -150°; C9-C10-N11-H35 24°; C9-C13-O14-C15 117°; C2 on C4 equatorial; S5 on C4 axial; C10 on C9 equatorial; O14 on C13 axial; hydrogen bond N11-H···O16 1.96 Å | 0.115
4: C1-C2-C4-S5 87°; C2-C4-S5-H28 58°; N8-C9-C10-N11 14°; C9-C10-N11-H35 10°; C9-C13-O14-C15 120°; C2 on C4 equatorial; S5 on C4 axial; C10 on C9 equatorial; O14 on C13 axial | 0.174